Reaction enthalpies from bond strengths (calculated, gas phase, 298.15 K, bond dissociation enthalpies in kJ/mol, ±2 kJ/mol)

CC(C#N)CCC=O + hydrogen chloride (Cl) → O=CCl + CCC(C)C#N: ΔH 12.4 kJ/mol
  broken: C-C in CC(C#N)CCC=O 354.6, Cl-H in hydrogen chloride (Cl) 431.1
  formed: C-Cl in O=CCl 347.1, C-H in CCC(C)C#N 426.2

CC(C#N)CCS + methane (C) → acetonitrile (CC#N) + CCCCS: ΔH 15.3 kJ/mol
  broken: C-C in CC(C#N)CCS 502.1, C-H in methane (C) 438.0
  formed: C-C in acetonitrile (CC#N) 511.7, C-H in CCCCS 413.1